**Isomers (calculated, isolated molecules, 298.15 K, ±0.3 kcal/mol)**

C10H18N8O3S:

{"isomer": "CC(C)[C@H](c1nc[nH]c1S(=O)(=O)Nc1cnn[nH]1)[C@H](O)NN", "enthalpy_above_the_lowest_of_these_kcal_per_mol": 1.1}
{"isomer": "CC(C)[C@H](c1nc[nH]c1S(=O)(=O)Nc1cnn[nH]1)[C@@H](O)NN", "enthalpy_above_the_lowest_of_these_kcal_per_mol": 0.0}

C11H20:

{"isomer": "C=C[C@@H]1CC[C@H](C(C)C)CC1", "enthalpy_above_the_lowest_of_these_kcal_per_mol": 1.9}
{"isomer": "C=C[C@@H]1CC[C@@H](C(C)C)CC1", "enthalpy_above_the_lowest_of_these_kcal_per_mol": 0.0}